Proton affinities (calculated, gas phase, 298.15 K, ±2 kJ/mol)

COC(CN)CC(=O)O

| ion formed | atom | proton affinity (kJ/mol) |
| --- | --- | --- |
| COC(C[NH3+])CC(=O)O | N | 969.7 |

COC(CN)CN(C)C

| ion formed | atom | proton affinity (kJ/mol) |
| --- | --- | --- |
| COC(CN)C[NH+](C)C | N | 1023.5 |
| COC(C[NH3+])CN(C)C | N | 1000.9 |

COC(CN)CSC

| ion formed | atom | proton affinity (kJ/mol) |
| --- | --- | --- |
| COC(C[NH3+])CSC | N | 966.1 |
| COC(CN)C[SH+]C | S | 875.6 |

COCC(CN)C1CC1

| ion formed | atom | proton affinity (kJ/mol) |
| --- | --- | --- |
| COCC(C[NH3+])C1CC1 | N | 975.2 |

COCCCCN

| ion formed | atom | proton affinity (kJ/mol) |
| --- | --- | --- |
| COCCCC[NH3+] | N | 980.3 |

CP(C)C(CN)CC#N

| ion formed | atom | proton affinity (kJ/mol) |
| --- | --- | --- |
| C[PH+](C)C(CN)CC#N | P | 956.9 |
| CP(C)C(C[NH3+])CC#N | N | 936.5 |
| CP(C)C(CN)CC#[NH+] | N | 834.3 |